**Computed tautomers (isolated molecules, 298.15 K, ±1 kJ/mol)**

tautomer A: tautomer B | ΔH (A to B) (kJ/mol) | ΔG (A to B) (kJ/mol) | B at equilibrium (%)
O=[N+]([O-])COc1ccccc1: [O-][N+](O)=COc1ccccc1 | 71 | 67 | <1
O=[N+]([O-])CS: [O-][N+](O)=CS | 37 | 38 | <1
O=[N+]([O-])C[SiH3]: [O-][N+](O)=C[SiH3] | 37 | 39 | <1